# Computed enthalpies of homolysis (gas phase, 298.15 K, machine-learned potential, ±2 kJ/mol)

## O=C1OCC1c1ccco1

bond: radicals formed; enthalpy of homolysis (kJ/mol)
- C-H: O=C1OCC1c1[c]cco1 + hydrogen atom, [H]; 503.4
- C-H: O=C1OCC1c1c[c]co1 + hydrogen atom, [H]; 503.2
- C-H: O=C1OCC1c1cc[c]o1 + hydrogen atom, [H]; 502.9
- C-C: O=C1[CH]CO1 + [c]1ccco1; 463.9
- C-H: O=C1O[CH]C1c1ccco1 + hydrogen atom, [H]; 428.2
- C-H: O=C1OC[C]1c1ccco1 + hydrogen atom, [H]; 347.4

## O=C1OCC1c1cccs1

- C-H: O=C1OCC1c1cc[c]s1 + hydrogen atom, [H]; 493.0
- C-H: O=C1OCC1c1[c]ccs1 + hydrogen atom, [H]; 486.3
- C-H: O=C1OCC1c1c[c]cs1 + hydrogen atom, [H]; 484.2
- C-C: O=C1[CH]CO1 + [c]1cccs1; 447.4
- C-H: O=C1O[CH]C1c1cccs1 + hydrogen atom, [H]; 426.8
- C-H: O=C1OC[C]1c1cccs1 + hydrogen atom, [H]; 346.1